## Enthalpies of homolysis of CCC(N)C(=O)NCN, computed (gas phase, 298.15 K, ±2 kJ/mol)

{"bond": "C-C", "radicals_formed": "ethyl radical, [CH2]C + N[CH]C(=O)NCN", "enthalpy_of_homolysis_kj_per_mol": 321}
{"bond": "C-N", "radicals_formed": "[CH2]NC(=O)C(N)CC + amino radical, [NH2]", "enthalpy_of_homolysis_kj_per_mol": 344}
{"bond": "C-C", "radicals_formed": "CC[CH]N + NCN[C]=O", "enthalpy_of_homolysis_kj_per_mol": 347}
{"bond": "C-H", "radicals_formed": "CC[C](N)C(=O)NCN + hydrogen atom, [H]", "enthalpy_of_homolysis_kj_per_mol": 350}
{"bond": "C-N", "radicals_formed": "CC[CH]C(=O)NCN + amino radical, [NH2]", "enthalpy_of_homolysis_kj_per_mol": 351}
{"bond": "C-C", "radicals_formed": "methyl radical, [CH3] + [CH2]C(N)C(=O)NCN", "enthalpy_of_homolysis_kj_per_mol": 376}
{"bond": "C-H", "radicals_formed": "CCC(N)C(=O)N[CH]N + hydrogen atom, [H]", "enthalpy_of_homolysis_kj_per_mol": 390}
{"bond": "C-N", "radicals_formed": "CCC(N)C([NH])=O + [CH2]N", "enthalpy_of_homolysis_kj_per_mol": 394}
{"bond": "C-N", "radicals_formed": "CCC(N)[C]=O + [NH]CN", "enthalpy_of_homolysis_kj_per_mol": 410}
{"bond": "C-H", "radicals_formed": "C[CH]C(N)C(=O)NCN + hydrogen atom, [H]", "enthalpy_of_homolysis_kj_per_mol": 415}
{"bond": "N-H", "radicals_formed": "CCC([NH])C(=O)NCN + hydrogen atom, [H]", "enthalpy_of_homolysis_kj_per_mol": 419}
{"bond": "C-H", "radicals_formed": "[CH2]CC(N)C(=O)NCN + hydrogen atom, [H]", "enthalpy_of_homolysis_kj_per_mol": 424}
{"bond": "N-H", "radicals_formed": "CCC(N)C(=O)NC[NH] + hydrogen atom, [H]", "enthalpy_of_homolysis_kj_per_mol": 430}
{"bond": "N-H", "radicals_formed": "CCC(N)C(=O)[N]CN + hydrogen atom, [H]", "enthalpy_of_homolysis_kj_per_mol": 458}